Calculated bond dissociation enthalpy by substituent (gas phase, 298.15 K, machine-learned potential, ±0.5 kcal/mol):

{"substituent": "trimethylsilyl", "molecule": "CC#Cc1ccc([Si](C)(C)C)cc1", "product": "CC#Cc1[c]cc([Si](C)(C)C)cc1 + [H]", "bond_dissociation_enthalpy_kcal_per_mol": 113.3}
{"substituent": "cyclobutyl", "molecule": "CC#Cc1ccc(C2CCC2)cc1", "product": "CC#Cc1[c]cc(C2CCC2)cc1 + [H]", "bond_dissociation_enthalpy_kcal_per_mol": 113.5}
{"substituent": "isopropenyl", "molecule": "C=C(C)c1ccc(C#CC)cc1", "product": "C=C(C)c1c[c]c(C#CC)cc1 + [H]", "bond_dissociation_enthalpy_kcal_per_mol": 113.6}
{"substituent": "acetamido", "molecule": "CC#Cc1ccc(NC(C)=O)cc1", "product": "CC#Cc1[c]cc(NC(C)=O)cc1 + [H]", "bond_dissociation_enthalpy_kcal_per_mol": 113.6}
{"substituent": "H", "molecule": "CC#Cc1ccccc1", "product": "CC#Cc1[c]cccc1 + [H]", "bond_dissociation_enthalpy_kcal_per_mol": 113.7}
{"substituent": "methoxycarbonyl", "molecule": "CC#Cc1ccc(C(=O)OC)cc1", "product": "CC#Cc1[c]cc(C(=O)OC)cc1 + [H]", "bond_dissociation_enthalpy_kcal_per_mol": 114.0}
{"substituent": "fluoro", "molecule": "CC#Cc1ccc(F)cc1", "product": "CC#Cc1[c]cc(F)cc1 + [H]", "bond_dissociation_enthalpy_kcal_per_mol": 114.1}
{"substituent": "methylsulfonyl", "molecule": "CC#Cc1ccc(S(C)(=O)=O)cc1", "product": "CC#Cc1[c]cc(S(C)(=O)=O)cc1 + [H]", "bond_dissociation_enthalpy_kcal_per_mol": 114.3}
{"substituent": "trifluoromethyl", "molecule": "CC#Cc1ccc(C(F)(F)F)cc1", "product": "CC#Cc1[c]cc(C(F)(F)F)cc1 + [H]", "bond_dissociation_enthalpy_kcal_per_mol": 114.4}
{"substituent": "nitro", "molecule": "CC#Cc1ccc([N+](=O)[O-])cc1", "product": "CC#Cc1[c]cc([N+](=O)[O-])cc1 + [H]", "bond_dissociation_enthalpy_kcal_per_mol": 114.6}